Computed bond dissociation enthalpies (gas phase, 298.15 K, machine-learned potential, ±0.6 kcal/mol)

**C=CCCC(C=C)c1ccccc1**

bond	radicals formed	bond dissociation enthalpy (kcal/mol)
C-H	C=CCCC(C=C)c1cc[c]cc1 + [H]	112.8
C-H	C=CCCC(C=C)c1c[c]ccc1 + [H]	112.5
C-H	C=CCCC(C=C)c1[c]cccc1 + [H]	111.9
C-H	[CH]=CCCC(C=C)c1ccccc1 + [H]	111.4
C-H	[CH]=CC(CCC=C)c1ccccc1 + [H]	111.1
C-H	C=[C]CCC(C=C)c1ccccc1 + [H]	107.6
C-H	C=[C]C(CCC=C)c1ccccc1 + [H]	107.4
C-C	[CH]=C + [CH2]CC(C=C)c1ccccc1	101.2
C-H	C=CC[CH]C(C=C)c1ccccc1 + [H]	99.6
C-C	C=C[CH]CCC=C + [c]1ccccc1	88.3
C-C	C=CCC[CH]c1ccccc1 + [CH]=C	88.2
C-H	C=C[CH]CC(C=C)c1ccccc1 + [H]	86.2
C-H	C=CCC[C](C=C)c1ccccc1 + [H]	79.2
C-C	[CH2]C=C + [CH2]C(C=C)c1ccccc1	76.0
C-C	[CH2]CC=C + C=C[CH]c1ccccc1	67.8

**C=CCCC(C=C)c1ccco1**

bond	radicals formed	bond dissociation enthalpy (kcal/mol)
C-H	C=CCCC(C=C)c1[c]cco1 + [H]	120.0
C-H	C=CCCC(C=C)c1c[c]co1 + [H]	119.7
C-H	C=CCCC(C=C)c1cc[c]o1 + [H]	119.6
C-H	[CH]=CC(CCC=C)c1ccco1 + [H]	111.7
C-H	[CH]=CCCC(C=C)c1ccco1 + [H]	111.4
C-H	C=[C]C(CCC=C)c1ccco1 + [H]	108.1
C-H	C=[C]CCC(C=C)c1ccco1 + [H]	107.5
C-C	[CH]=C + [CH2]CC(C=C)c1ccco1	101.0
C-H	C=CC[CH]C(C=C)c1ccco1 + [H]	100.5
C-C	C=C[CH]CCC=C + [c]1ccco1	97.8
C-H	C=C[CH]CC(C=C)c1ccco1 + [H]	86.5
C-C	C=CCC[CH]c1ccco1 + [CH]=C	85.3
C-H	C=CCC[C](C=C)c1ccco1 + [H]	78.2
C-C	[CH2]C=C + [CH2]C(C=C)c1ccco1	76.8
C-C	[CH2]CC=C + C=C[CH]c1ccco1	65.3